## Bond lengths and angles of CSN1CCO[C@H](N(C)C)C1, calculated (gas phase, atoms numbered as in the SMILES, hydrogens last)

| bond | length (Å) |
| --- | --- |
| C1-S2 | 1.795 |
| S2-N3 | 1.709 |
| N3-C4 | 1.462 |
| C4-C5 | 1.515 |
| C5-O6 | 1.415 |
| O6-C7 | 1.432 |
| C7-N8 | 1.428 |
| N8-C9 | 1.458 |
| N8-C10 | 1.456 |
| C7-C11 | 1.521 |
| C11-N3 | 1.466 |
| C1-H12 | 1.087 |
| C1-H13 | 1.087 |
| C1-H14 | 1.090 |
| C4-H15 | 1.098 |
| C4-H16 | 1.089 |
| C5-H17 | 1.088 |
| C5-H18 | 1.096 |
| C7-H19 | 1.097 |
| C9-H20 | 1.089 |
| C9-H21 | 1.095 |
| C9-H22 | 1.086 |
| C10-H23 | 1.089 |
| C10-H24 | 1.089 |
| C10-H25 | 1.096 |
| C11-H26 | 1.088 |
| C11-H27 | 1.096 |

| angle | value (degrees) |
| --- | --- |
| C1-S2-N3 | 99.6 |
| S2-N3-C4 | 113.2 |
| S2-N3-C11 | 113.0 |
| C4-N3-C11 | 110.6 |
| N3-C4-C5 | 108.5 |
| C4-C5-O6 | 111.1 |
| C5-O6-C7 | 110.9 |
| O6-C7-N8 | 110.6 |
| O6-C7-C11 | 109.6 |
| N8-C7-C11 | 113.1 |
| C7-N8-C9 | 114.7 |
| C7-N8-C10 | 111.5 |
| C9-N8-C10 | 110.2 |
| C7-C11-N3 | 108.6 |